# Geometry, calculated (gas phase, Å, at the energy minimum)

20
C10H9Br
C -3.24 0.32 -2.69
H -3.86 0.42 -3.54
H 2.42 -0.96 -1.07
C -1.68 0.09 -0.57
C -0.32 0.43 -0.66
H 0.07 0.78 -1.61
C 1.98 0.65 0.31
H 2.14 1.43 -0.43
H 2.66 -1.39 0.64
H 2.37 1.01 1.26
H -3.24 -0.61 0.72
C -2.19 -0.35 0.65
H -1.76 -0.79 2.70
C -2.53 0.22 -1.72
C -1.36 -0.45 1.75
C 0.52 0.33 0.44
C -0.01 -0.12 1.65
C 2.74 -0.60 -0.10
H 0.63 -0.20 2.52
Br 4.65 -0.23 -0.27
SMILES: C#Cc1cccc(CCBr)c1

29
C13H16
C 2.52 1.06 -0.09
H -3.53 0.69 -1.45
H 0.21 -2.21 0.12
H 4.75 1.75 -2.97
C 1.69 -0.07 -0.11
H -3.51 0.75 0.31
C 1.66 1.63 2.08
C 0.84 -0.35 0.96
H -2.18 -2.01 0.77
C 2.51 1.91 1.01
H 0.19 0.31 2.89
C -3.30 0.12 -0.55
C -1.56 -1.12 0.74
H -1.85 -0.67 -2.70
C 0.84 0.52 2.05
H 1.66 2.29 2.94
H -1.21 0.52 -0.59
H -2.18 -2.13 -1.76
C -0.09 -1.53 0.92
H -0.53 -1.49 -1.87
H -3.99 -0.74 -0.51
H 3.15 2.77 1.02
C -1.86 -0.36 -0.56
C -1.58 -1.21 -1.79
C 3.39 1.32 -1.20
H -1.85 -0.49 1.59
H 0.00 -2.08 1.86
C 4.11 1.55 -2.14
H 1.71 -0.72 -0.97
SMILES: C#Cc1cccc(CCC(C)C)c1

22
C11H10O
H 2.54 1.27 -2.19
C -0.64 -1.45 1.34
H 2.10 3.34 -0.78
H 1.06 -0.62 -2.21
C -0.24 -2.54 2.18
O 0.25 3.10 -1.50
C 1.77 1.24 -1.41
H 2.27 0.91 -0.50
H -2.40 -0.99 2.48
C 0.63 0.29 -1.79
C -0.24 -0.06 -0.62
H 0.38 -4.26 3.53
C -1.80 -0.73 1.62
C 1.34 2.67 -1.21
C -2.17 0.32 0.78
H -1.69 1.47 -0.96
H 1.03 -1.69 0.01
C 0.09 -3.45 2.90
C -1.40 0.65 -0.32
C 0.13 -1.11 0.22
H -3.07 0.88 1.00
H 0.03 0.76 -2.57
SMILES: C#Cc1cccc(CCC=O)c1